# Bond lengths and angles, computed (gas phase, atoms numbered as in the SMILES, hydrogens last)

## C[C@@H]1CCOC1=O

bond: length (Å)
- C1-C2: 1.515
- C2-C3: 1.523
- C3-C4: 1.522
- C4-O5: 1.438
- O5-C6: 1.357
- C6=O7: 1.196
- C6-C2: 1.520

angle: value (degrees)
- C1-C2-C3: 116.6
- C1-C2-C6: 112.4
- C3-C2-C6: 102.1
- C2-C3-C4: 101.8
- C3-C4-O5: 105.3
- C4-O5-C6: 110.1
- O5-C6-O7: 122.4
- O5-C6-C2: 109.7
- O7-C6-C2: 127.9

## C[C@@H]1COC(=O)[C@H]1C#N

bond: length (Å)
- C1-C2: 1.514
- C2-C3: 1.524
- C3-O4: 1.437
- O4-C5: 1.352
- C5=O6: 1.190
- C5-C7: 1.532
- C7-C8: 1.454
- C8#N9: 1.156
- C7-C2: 1.530

angle: value (degrees)
- C1-C2-C3: 114.5
- C1-C2-C7: 114.9
- C3-C2-C7: 100.0
- C2-C3-O4: 105.9
- C3-O4-C5: 110.7
- O4-C5-O6: 123.7
- O4-C5-C7: 108.1
- O6-C5-C7: 128.1
- C5-C7-C8: 113.5
- C5-C7-C2: 103.0
- C8-C7-C2: 114.7
- C7-C8-N9: 176.9

## C[C@@H]1COC(=O)[C@@H]1C(F)(F)F

bond: length (Å)
- C1-C2: 1.524
- C2-C3: 1.529
- C3-O4: 1.438
- O4-C5: 1.353
- C5=O6: 1.192
- C5-C7: 1.526
- C7-C8: 1.510
- C8-F9: 1.343
- C8-F10: 1.333
- C8-F11: 1.331
- C7-C2: 1.531

angle: value (degrees)
- C1-C2-C3: 111.1
- C1-C2-C7: 114.6
- C3-C2-C7: 99.0
- C2-C3-O4: 105.7
- C3-O4-C5: 110.3
- O4-C5-O6: 123.4
- O4-C5-C7: 108.1
- O6-C5-C7: 128.5
- C5-C7-C8: 113.4
- C5-C7-C2: 103.1
- C8-C7-C2: 117.7
- C7-C8-F9: 110.0
- C7-C8-F10: 112.9
- C7-C8-F11: 111.4